Computed conformers of CO/C(Cc1cccs1)=N/CC#N (isolated molecules, atoms numbered as in the SMILES, hydrogens last, from a machine-learned potential, ±0.1 kcal/mol):

conformer: shape | energy above the lowest (kcal/mol)
- 1: C1-O2-C3-C4 178°; O2-C3-C4-C5 -108°; C3-C4-C5-C6 -126°; C3-N10-C11-C12 67° | 0.00
- 2: C1-O2-C3-C4 177°; O2-C3-C4-C5 -100°; C3-C4-C5-C6 -123°; C3-N10-C11-C12 72° | 0.08
- 3: C1-O2-C3-C4 177°; O2-C3-C4-C5 -80°; C3-C4-C5-C6 84°; C3-N10-C11-C12 75° | 0.98
- 4: C1-O2-C3-C4 -177°; O2-C3-C4-C5 111°; C3-C4-C5-C6 125°; C3-N10-C11-C12 98° | 1.07
- 5: C1-O2-C3-C4 177°; O2-C3-C4-C5 -105°; C3-C4-C5-C6 -117°; C3-N10-C11-C12 153° | 1.26